Conformers of C[C@H](N[C@]12CCC[C@@]13OC[C@H]3C2)[C@@H]1OCN[C@@H]1Cl, calculated (gas phase, atoms numbered as in the SMILES, hydrogens last, from a machine-learned potential, ±0.1 kcal/mol)

conformer	shape	energy above the lowest (kcal/mol)
1	C1-C2-N3-C4 51°; C2-N3-C4-C5 -99°; C1-C2-C13-O14 -63°	0.00
2	C1-C2-N3-C4 51°; C2-N3-C4-C5 -100°; C1-C2-C13-O14 -62°	1.91
3	C1-C2-N3-C4 -18°; C2-N3-C4-C5 -74°; C1-C2-C13-O14 -58°	3.05
4	C1-C2-N3-C4 111°; C2-N3-C4-C5 -82°; C1-C2-C13-O14 174°	3.27
5	C1-C2-N3-C4 180°; C2-N3-C4-C5 -62°; C1-C2-C13-O14 57°	4.36